# Vibrations, computed (isolated molecules, harmonic)

## N#CCCC(=O)/C=C(/O)C(F)F, C7H7F2NO2

Frequencies (harmonic, cm-1): 25, 51, 65, 78, 92, 154, 180, 244, 284, 288, 332, 366, 381, 491, 510, 538, 564, 635, 699, 740, 784, 864, 889, 952, 967, 1031, 1055, 1092, 1117, 1140, 1188, 1257, 1291, 1317, 1349, 1351, 1390, 1411, 1454, 1466, 1479, 1695, 1750, 2300, 3048, 3085, 3088, 3132, 3192, 3194, 3788
Zero-point energy: 3.709 eV
Entropy at 298.15 K (vibrations below 60 cm^-1 counted as 60): 466.0 J/(mol K)
Rotational constants (GHz): 2.715, 0.341, 0.316

## N#CCCC(=O)/C=C(/O)C1CC1, C9H11NO2

Frequencies (harmonic, cm-1): 28, 29, 62, 78, 132, 169, 209, 237, 277, 293, 320, 361, 391, 464, 528, 577, 606, 672, 679, 760, 805, 811, 844, 847, 904, 916, 945, 976, 1006, 1050, 1060, 1084, 1090, 1137, 1155, 1208, 1216, 1216, 1235, 1260, 1318, 1359, 1367, 1390, 1466, 1466, 1470, 1498, 1509, 1650, 1736, 2300, 3046, 3079, 3097, 3132, 3146, 3158, 3162, 3249, 3251, 3264, 3821
Zero-point energy: 5.057 eV
Entropy at 298.15 K (vibrations below 60 cm^-1 counted as 60): 463.1 J/(mol K)
Rotational constants (GHz): 2.002, 0.420, 0.391

## N#CCCC(=O)/C=C(/O)CC#N, C8H8N2O2

Frequencies (harmonic, cm-1): 22, 32, 62, 108, 116, 165, 175, 208, 263, 322, 347, 362, 387, 463, 466, 535, 543, 590, 635, 681, 829, 836, 854, 906, 935, 972, 984, 1010, 1057, 1121, 1209, 1224, 1252, 1268, 1317, 1326, 1369, 1393, 1432, 1446, 1465, 1469, 1669, 1740, 2295, 2301, 3048, 3080, 3089, 3099, 3126, 3133, 3199, 3740
Zero-point energy: 4.071 eV
Entropy at 298.15 K (vibrations below 60 cm^-1 counted as 60): 463.6 J/(mol K)
Rotational constants (GHz): 2.145, 0.404, 0.372

## N#CCCC(=O)/C=C(/O)CC(=O)O, C8H9NO4

Frequencies (harmonic, cm-1): 12, 48, 54, 62, 70, 109, 138, 174, 239, 272, 304, 367, 390, 410, 451, 512, 557, 561, 590, 669, 695, 738, 764, 790, 853, 854, 944, 956, 956, 971, 1032, 1066, 1125, 1181, 1186, 1230, 1274, 1292, 1316, 1331, 1351, 1403, 1417, 1449, 1468, 1478, 1499, 1659, 1729, 1789, 2298, 3049, 3073, 3084, 3090, 3114, 3131, 3194, 3512, 3762
Zero-point energy: 4.531 eV
Entropy at 298.15 K (vibrations below 60 cm^-1 counted as 60): 491.3 J/(mol K)
Rotational constants (GHz): 2.492, 0.270, 0.245

## N#CCCC(=O)/C=C(\O)CC(=O)O, C8H9NO4

Frequencies (harmonic, cm-1): 25, 33, 49, 60, 86, 101, 139, 188, 219, 262, 327, 360, 367, 403, 523, 527, 539, 567, 604, 660, 702, 771, 783, 802, 899, 925, 938, 948, 967, 986, 1035, 1071, 1151, 1164, 1191, 1204, 1225, 1303, 1318, 1322, 1395, 1406, 1429, 1458, 1467, 1478, 1482, 1658, 1703, 1829, 2299, 3052, 3079, 3085, 3092, 3132, 3132, 3221, 3262, 3769
Zero-point energy: 4.536 eV
Entropy at 298.15 K (vibrations below 60 cm^-1 counted as 60): 489.3 J/(mol K)
Rotational constants (GHz): 2.473, 0.263, 0.252

## N#CCCC(=O)/C=C(\O)[SiH3], C6H9NO2Si

Frequencies (harmonic, cm-1): 43, 55, 77, 98, 129, 144, 164, 208, 329, 346, 366, 380, 452, 526, 590, 648, 674, 715, 783, 816, 834, 900, 928, 941, 953, 963, 975, 1034, 1064, 1151, 1156, 1190, 1303, 1317, 1388, 1396, 1442, 1466, 1480, 1620, 1678, 2270, 2281, 2282, 2300, 3051, 3085, 3091, 3132, 3209, 3328
Zero-point energy: 3.766 eV
Entropy at 298.15 K (vibrations below 60 cm^-1 counted as 60): 450.6 J/(mol K)
Rotational constants (GHz): 3.772, 0.386, 0.353